Bonds broken and formed, calculated (isolated molecules, 298.15 K, bond dissociation enthalpies in kJ/mol, ±2 kJ/mol):

CC(=O)OC(=O)CCCl + O -> CC(=O)OC(=O)CC(O)Cl + [H][H]: ΔH 62.1 kJ/mol
  broken: C-H in CC(=O)OC(=O)CCCl 409.6, O-H in O 496.4
  formed: C-O in CC(=O)OC(=O)CC(O)Cl 408.5, H-H in [H][H] 435.4